**Electron affinities of radicals (calculated, gas phase, 298.15 K, machine-learned potential, ±0.5 kcal/mol)**

{"radical": "[CH2]S(=O)(=O)CNc1cccc(CN)c1", "anion": "[CH2-]S(=O)(=O)CNc1cccc(CN)c1", "electron_affinity_kcal_per_mol": 58.4}
{"radical": "CS(=O)(=O)[CH]Nc1cccc(CN)c1", "anion": "CS(=O)(=O)[CH-]Nc1cccc(CN)c1", "electron_affinity_kcal_per_mol": 42.7}
{"radical": "CS(=O)(=O)C[N]c1cccc(CN)c1", "anion": "CS(=O)(=O)C[N-]c1cccc(CN)c1", "electron_affinity_kcal_per_mol": 56.2}
{"radical": "CS(=O)(=O)CNc1cccc(C[NH])c1", "anion": "CS(=O)(=O)CNc1cccc(C[NH-])c1", "electron_affinity_kcal_per_mol": 32.0}
{"radical": "CC[CH]C(=O)NCC(F)(F)F", "anion": "CC[CH-]C(=O)NCC(F)(F)F", "electron_affinity_kcal_per_mol": 41.0}
{"radical": "CCCC(=O)[N]CC(F)(F)F", "anion": "CCCC(=O)[N-]CC(F)(F)F", "electron_affinity_kcal_per_mol": 75.2}
{"radical": "N[C](Cl)C(=O)NCF", "anion": "N[C-](Cl)C(=O)NCF", "electron_affinity_kcal_per_mol": 35.4}
{"radical": "NC(Cl)C(=O)[N]CF", "anion": "NC(Cl)C(=O)[N-]CF", "electron_affinity_kcal_per_mol": 81.6}
{"radical": "C1CCC2NC[N]C2C1", "anion": "C1CCC2NC[N-]C2C1", "electron_affinity_kcal_per_mol": 22.7}
{"radical": "N#CC([NH])(CO)C(F)(F)F", "anion": "N#CC([NH-])(CO)C(F)(F)F", "electron_affinity_kcal_per_mol": 67.2}
{"radical": "N#CC(N)(C[O])C(F)(F)F", "anion": "N#CC(N)(C[O-])C(F)(F)F", "electron_affinity_kcal_per_mol": 72.6}
{"radical": "C=CC(C[O])SC#N", "anion": "C=CC(C[O-])SC#N", "electron_affinity_kcal_per_mol": 66.9}
{"radical": "CCOC(=O)[CH]OC", "anion": "CCOC(=O)[CH-]OC", "electron_affinity_kcal_per_mol": 30.8}
{"radical": "[O]c1ccc(C=O)nc1", "anion": "O=Cc1ccc([O-])cn1", "electron_affinity_kcal_per_mol": 74.7}